**Computed heats of reaction (isolated molecules, 298.15 K, ±3 kJ/mol)**

reaction	ΔH (kJ/mol)
COC(=O)c1cc(C2CC2)on1 + nitric acid, O[N+](=O)[O-] -> COC(=O)c1noc(C2CC2)c1[N+](=O)[O-] + water, O	-93.6
COC(=O)c1cc(C2CC2)on1 + hydrogen, [H][H] -> COC(=O)c1cc(C(C)C)on1	-158.7
COC(=O)c1cc(C2CC2)on1 + hydrogen, [H][H] -> CCCc1cc(C(=O)OC)no1	-152.5
COC(=O)c1cc(C2CC2)on1 + chlorine, ClCl -> COC(=O)c1noc(C2CC2)c1Cl + hydrogen chloride, Cl	-95.3
(4-methoxyphenyl)cyclopropane, COc1ccc(C2CC2)cc1 + chlorine, ClCl -> COc1ccc(C2CC2)c(Cl)c1 + hydrogen chloride, Cl	-123.2
(4-methoxyphenyl)cyclopropane, COc1ccc(C2CC2)cc1 + hydrogen, [H][H] -> COc1ccc(C(C)C)cc1	-153.7
(4-methoxyphenyl)cyclopropane, COc1ccc(C2CC2)cc1 + chlorine, ClCl -> COc1ccc(C2(Cl)CC2)cc1 + hydrogen chloride, Cl	-121.3
(4-methoxyphenyl)cyclopropane, COc1ccc(C2CC2)cc1 + chlorine, ClCl -> ClCOc1ccc(C2CC2)cc1 + hydrogen chloride, Cl	-126.9
Cc1cccc(-c2ccc(N)cc2)c1 + nitric acid, O[N+](=O)[O-] -> Cc1cccc(-c2ccc(N)c([N+](=O)[O-])c2)c1 + water, O	-136.2
Cc1cccc(-c2ccc(N)cc2)c1 + chlorine, ClCl -> Cc1cccc(-c2ccc(N)cc2)c1Cl + hydrogen chloride, Cl	-119.1
Cc1cccc(-c2ccc(N)cc2)c1 + chlorine, ClCl -> Nc1ccc(-c2cccc(CCl)c2)cc1 + hydrogen chloride, Cl	-115.0
Cc1cccc(-c2ccc(N)cc2)c1 + chlorine, ClCl -> Cc1cc(-c2ccc(N)cc2)ccc1Cl + hydrogen chloride, Cl	-127.5